Bond dissociation enthalpy by substituent, computed (isolated molecules, 298.15 K, ±0.02 eV)

substituent: molecule; product; bond dissociation enthalpy (eV)
allyl: C=CCCC(O)Br; C=CC[CH]C(O)Br + [H]; 4.205
chloro: OC(Br)CCl; OC(Br)[CH]Cl + [H]; 4.173
tert-butyl: CC(C)(C)CC(O)Br; CC(C)(C)[CH]C(O)Br + [H]; 4.210
vinyl: C=CCC(O)Br; C=C[CH]C(O)Br + [H]; 3.774
4-cyanophenyl: N#Cc1ccc(CC(O)Br)cc1; N#Cc1ccc([CH]C(O)Br)cc1 + [H]; 3.806
trifluoromethoxy: OC(Br)COC(F)(F)F; OC(Br)[CH]OC(F)(F)F + [H]; 4.220
H: CC(O)Br; [CH2]C(O)Br + [H]; 4.350
acetyl: CC(=O)CC(O)Br; CC(=O)[CH]C(O)Br + [H]; 4.129

tert-butyl: CC(C)(C)CSCC#N; CC(C)(C)[CH]SCC#N + [H]; 4.118
chloro: N#CCSCCl; N#CCS[CH]Cl + [H]; 4.083
methylthio: CSCSCC#N; CS[CH]SCC#N + [H]; 3.936
carbamoyl: N#CCSCC(N)=O; N#CCS[CH]C(N)=O + [H]; 3.842
ethynyl: C#CCSCC#N; C#C[CH]SCC#N + [H]; 3.681
carboxy: N#CCSCC(=O)O; N#CCS[CH]C(=O)O + [H]; 3.818
hydroxy: N#CCSCO; N#CCS[CH]O + [H]; 3.999
benzyl: N#CCSCCc1ccccc1; N#CCS[CH]Cc1ccccc1 + [H]; 4.177

cyclopropyl: O=C(O)CCCCCC1CC1; [CH2]C(=O)O + [CH2]CCCC1CC1; 3.727
isopropyl: CC(C)CCCCCC(=O)O; [CH2]CCCC(C)C + [CH2]C(=O)O; 3.735
tert-butyl: CC(C)(C)CCCCCC(=O)O; [CH2]CCCC(C)(C)C + [CH2]C(=O)O; 3.736
aminomethyl: NCCCCCCC(=O)O; [CH2]CCCCN + [CH2]C(=O)O; 3.711
mercapto: O=C(O)CCCCCS; [CH2]C(=O)O + [CH2]CCCS; 3.721
methylsulfonyl: CS(=O)(=O)CCCCCC(=O)O; [CH2]CCCS(C)(=O)=O + [CH2]C(=O)O; 3.750
methyl: CCCCCCC(=O)O; [CH2]CCCC + [CH2]C(=O)O; 3.708
methoxy: COCCCCCC(=O)O; [CH2]CCCOC + [CH2]C(=O)O; 3.721